Acidities, computed (isolated molecules, 298.15 K, machine-learned potential, ±0.02 eV)

CC(C)CC(=O)CCO:

ion formed: atom; deprotonation enthalpy (eV)
CC(C)[CH-]C(=O)CCO: C; 15.388
CC(C)CC(=O)[CH-]CO: C; 15.516
CC(C)CC(=O)CC[O-]: O; 15.886

CC(C)CC(=O)CF:

CC(C)[CH-]C(=O)CF: C; 15.553
CC(C)CC(=O)[CH-]F: C; 15.726